## Enthalpies of isomers (calculated, gas phase, 298.15 K)

### C8H16O3S (±0.2 kcal/mol)

isomer: relative enthalpy (kcal/mol)
CC(C)(C)CO/C=C/S(C)(=O)=O: 0.0
CC(C)(C)CO/C=C\S(C)(=O)=O: 3.2

### C6H9NSSi (±0.19 kcal/mol)

C=C[C@@H](C#N)S/C=C/[SiH3]: 0.0
C=C[C@@H](C#N)S/C=C\[SiH3]: 1.1

### C6H10B2O4 (±0.2 kcal/mol)

OB(O)[C@H]1C=C[C@@H](B(O)O)C=C1: 0.0
OB(O)[C@H]1C=C[C@H](B(O)O)C=C1: 1.8

### C7H7NO (±0.19 kcal/mol)

CC(=O)/C=C/C=C\C#N: 0.0
CC(=O)/C=C/C=C/C#N: 0.5
CC(=O)/C=C\C=C/C#N: 1.6
CC(=O)/C=C\C=C\C#N: 2.3

### C13H18N2O2S2 (±0.3 kcal/mol)

O=C(O[C@@H]1CNC[C@H]2CCSCC[C@@H]21)c1nccs1: 0.0
O=C(O[C@@H]1CNC[C@@H]2CCSCC[C@@H]21)c1nccs1: 0.6
O=C(O[C@@H]1CNC[C@@H]2CCSCC[C@H]21)c1nccs1: 1.2
O=C(O[C@@H]1CNC[C@H]2CCSCC[C@H]21)c1nccs1: 1.6

### C8H6BrN7O3S (±0.3 kcal/mol)

C#C[C@@H](Oc1nsnc1NC(=O)c1nnn[nH]1)[C@@H](O)Br: 0.0
C#C[C@@H](Oc1nsnc1NC(=O)c1nnn[nH]1)[C@H](O)Br: 3.1

### C11H19N3O4 (±0.3 kcal/mol)

CC(=O)N1CN[C@@H]2CCCC[C@]2([N+](=O)[O-])[C@H]1CO: 0.0
CC(=O)N1CN[C@@H]2CCCC[C@@]2([N+](=O)[O-])[C@@H]1CO: 1.1
CC(=O)N1CN[C@@H]2CCCC[C@@]2([N+](=O)[O-])[C@H]1CO: 1.4
CC(=O)N1CN[C@@H]2CCCC[C@]2([N+](=O)[O-])[C@@H]1CO: 1.4

### C8H10BrN3O3S (±0.7 kcal/mol)

C=C[C@@H](C(=O)Nc1c[nH]nc1Br)S(C)(=O)=O: 0.0
NS(=O)(=O)c1ccc(NCBr)c(/C=N/O)c1: 6.5